# Calculated conformers of C/C(=C/[S@](C)=O)N(C)C (isolated molecules, atoms numbered as in the SMILES, hydrogens last, machine-learned potential, ±0.4 kJ/mol)

conformer: shape, ΔE (kJ/mol)
1: C2-C3-S4-C5 -151°; C1-C2-N7-C8 172°, 0.0
2: C2-C3-S4-C5 -146°; C1-C2-N7-C8 -179°, 3.1
3: C2-C3-S4-C5 -138°; C1-C2-N7-C8 -179°, 3.2
4: C2-C3-S4-C5 -76°; C1-C2-N7-C8 -31°, 11.7